## Bonds broken and formed, calculated (isolated molecules, 298.15 K, bond dissociation enthalpies in kJ/mol, ±2 kJ/mol)

CC(=O)OCC(C)CCl + OO → CC(=O)OO + CC(CO)CCl: ΔH -4.8 kJ/mol
  broken: O-C in CC(=O)OCC(C)CCl 374.8, O-O in OO 209.5
  formed: O-O in CC(=O)OO 191.6, C-O in CC(CO)CCl 397.5

O=[N+]([O-])CCc1cccc(Cc2ccccc2)c1 + ClCl → O=[N+]([O-])CCCl + Clc1cccc(Cc2ccccc2)c1: ΔH -73.3 kJ/mol
  broken: C-C in O=[N+]([O-])CCc1cccc(Cc2ccccc2)c1 439.6, Cl-Cl in ClCl 242.0
  formed: C-Cl in O=[N+]([O-])CCCl 349.4, C-Cl in Clc1cccc(Cc2ccccc2)c1 405.5

CC(C)Nc1nnon1 + [H][H] → CC(C)N + c1nnon1: ΔH -17.8 kJ/mol
  broken: N-C in CC(C)Nc1nnon1 483.3, H-H in [H][H] 435.4
  formed: N-H in CC(C)N 421.5, C-H in c1nnon1 515.0

C=CCNC(=O)c1cccc(C(C)=O)c1 + ClCl → C=CC(Cl)NC(=O)c1cccc(C(C)=O)c1 + Cl: ΔH -125.5 kJ/mol
  broken: C-H in C=CCNC(=O)c1cccc(C(C)=O)c1 332.3, Cl-Cl in ClCl 242.0
  formed: C-Cl in C=CC(Cl)NC(=O)c1cccc(C(C)=O)c1 268.7, H-Cl in Cl 431.1

O=[N+]([O-])CCC(Cl)[N+](=O)[O-] + F → O=[N+]([O-])C(Cl)CF + C[N+](=O)[O-]: ΔH 59.2 kJ/mol
  broken: C-C in O=[N+]([O-])CCC(Cl)[N+](=O)[O-] 372.9, F-H in F 570.3
  formed: C-F in O=[N+]([O-])C(Cl)CF 461.3, C-H in C[N+](=O)[O-] 422.7